## Geometry and vibrations of C=C[C@H](N)O/C=C\CC(C)=O, C8H13NO2, calculated (gas phase, Å, at the energy minimum)

24
C=C[C@H](N)O/C=C\CC(C)=O C8H13NO2
H 1.9258 -1.1634 0.3324
C -0.4214 0.4344 -1.4684
H -1.2073 -2.8665 0.0844
O -0.4930 -0.5797 -0.5658
H 2.1121 -0.7046 -1.2365
N 1.7636 -1.4319 -0.6290
C 0.4024 2.0775 1.6545
H 1.7230 -3.6633 0.5219
C -0.1299 -2.8150 0.0010
C -1.6088 2.0257 0.0581
H -0.8586 2.3824 -2.0092
O -0.7154 4.0579 0.9375
H 0.2157 -4.4918 1.2124
H 0.2504 -1.9370 -1.9132
C -0.6471 2.8499 0.8982
H -0.0775 1.5495 2.4801
C 0.6475 -3.7027 0.6149
H -1.8953 1.1271 0.6040
H 0.8515 1.3228 1.0099
H 0.0563 0.1967 -2.4135
H 1.1567 2.7536 2.0443
C 0.3798 -1.6951 -0.8535
C -0.9412 1.6388 -1.2300
H -2.4893 2.6348 -0.1345

Frequencies (harmonic, cm-1): 30, 33, 40, 74, 97, 121, 148, 199, 258, 294, 351, 374, 408, 445, 492, 522, 545, 615, 652, 716, 749, 816, 819, 904, 924, 938, 964, 967, 984, 1023, 1045, 1056, 1076, 1122, 1160, 1193, 1252, 1268, 1284, 1308, 1319, 1358, 1393, 1423, 1434, 1465, 1468, 1481, 1486, 1658, 1700, 1716, 1775, 3024, 3043, 3066, 3116, 3129, 3143, 3159, 3163, 3188, 3205, 3254, 3517, 3613
Zero-point energy: 529.7 kJ/mol
Entropy at 298.15 K (vibrations below 60 cm^-1 counted as 60): 472.2 J/(mol K)
Rotational constants (GHz): 2.213, 0.493, 0.460